Bond strengths of CN(CS(C)(=O)=O)C(=O)CCc1ccccc1, computed (gas phase, 298.15 K, from a machine-learned potential, ±3 kJ/mol):

bond	radicals formed	bond dissociation enthalpy (kJ/mol)
C-S	[CH2]N(C)C(=O)CCc1ccccc1 + C[S](=O)=O	279.9
C-S	CN(C[S](=O)=O)C(=O)CCc1ccccc1 + [CH3]	300.1
C-C	[CH2]C(=O)N(C)CS(C)(=O)=O + [CH2]c1ccccc1	319.1
C-C	CN([C]=O)CS(C)(=O)=O + [CH2]Cc1ccccc1	376.6
C-H	CN(CS(C)(=O)=O)C(=O)C[CH]c1ccccc1 + [H]	378.3
C-N	[CH3] + CS(=O)(=O)C[N]C(=O)CCc1ccccc1	385.3
C-N	C[N]CS(C)(=O)=O + O=[C]CCc1ccccc1	392.4
C-N	C[N]C(=O)CCc1ccccc1 + [CH2]S(C)(=O)=O	394.8
C-H	[CH2]N(CS(C)(=O)=O)C(=O)CCc1ccccc1 + [H]	395.7
C-H	CN(CS(C)(=O)=O)C(=O)[CH]Cc1ccccc1 + [H]	398.1
C-H	CN([CH]S(C)(=O)=O)C(=O)CCc1ccccc1 + [H]	405.9
C-H	[CH2]S(=O)(=O)CN(C)C(=O)CCc1ccccc1 + [H]	438.0
C-C	[CH2]CC(=O)N(C)CS(C)(=O)=O + [c]1ccccc1	438.8
C-H	CN(CS(C)(=O)=O)C(=O)CCc1[c]cccc1 + [H]	468.6
C-H	CN(CS(C)(=O)=O)C(=O)CCc1c[c]ccc1 + [H]	471.1
C-H	CN(CS(C)(=O)=O)C(=O)CCc1cc[c]cc1 + [H]	472.8